**Isomers, calculated (gas phase, 298.15 K)**

**C9H10OS (±0.9 kJ/mol)**

{"isomer": "C[S@](=O)[C@@H]1C=CC2=CC=C[C@@H]21", "enthalpy_above_the_lowest_of_these_kj_per_mol": 0}
{"isomer": "C[S@](=O)[C@H]1C=CC2=CC=C[C@H]21", "enthalpy_above_the_lowest_of_these_kj_per_mol": 2}
{"isomer": "C[S@](=O)[C@@H]1C=CC2=CC=C[C@H]21", "enthalpy_above_the_lowest_of_these_kj_per_mol": 4}
{"isomer": "C[S@](=O)[C@H]1C=CC2=CC=C[C@@H]21", "enthalpy_above_the_lowest_of_these_kj_per_mol": 6}

**C14H20ClN (±3 kJ/mol)**

{"isomer": "Cc1ccc(N)c(CCC2CCCC2)c1Cl", "enthalpy_above_the_lowest_of_these_kj_per_mol": 0}
{"isomer": "CN(/C=C/c1ccc(Cl)cc1)CC(C)(C)C", "enthalpy_above_the_lowest_of_these_kj_per_mol": 87}
{"isomer": "CN(/C=C/C(C)(C)C)Cc1ccc(Cl)cc1", "enthalpy_above_the_lowest_of_these_kj_per_mol": 103}